Geometry and vibrations (calculated, isolated molecules, Å, at the energy minimum)

CO/C=C\C=N\CO, C5H9NO2:

17
CO/C=C\C=N\CO
O -1.064 -1.548 -0.765
N 1.037 1.576 0.949
H -2.541 -2.434 -1.817
O 1.533 3.765 0.294
C 0.767 -0.740 0.483
H -0.311 2.989 0.116
H -0.951 -3.197 -2.017
C -1.633 -2.731 -1.306
C 0.079 -1.747 -0.074
C 0.532 2.922 0.809
C 0.357 0.648 0.395
H 0.411 -2.775 0.008
H 1.670 -0.968 1.027
H -1.876 -3.440 -0.513
H -0.558 0.863 -0.162
H 2.339 3.558 0.775
H 0.210 3.259 1.799

Harmonic vibrations (cm^-1): 32, 50, 102, 133, 172, 186, 245, 313, 345, 470, 492, 568, 727, 787, 944, 963, 988, 1039, 1077, 1113, 1148, 1179, 1184, 1217, 1252, 1293, 1362, 1368, 1436, 1447, 1492, 1508, 1513, 1527, 1671, 1709, 3003, 3030, 3051, 3053, 3102, 3160, 3166, 3222, 3825
Zero-point energy: 369 kJ/mol
Entropy at 298.15 K (vibrations below 60 cm^-1 counted as 60): 404.5 J/(mol K)
Rotational constants (GHz): 7.363, 0.681, 0.644

O[C@H](CC(F)F)Oc1ccccc1, C9H10F2O2:

23
O[C@H](CC(F)F)Oc1ccccc1
C -0.525 0.767 -0.091
H -3.414 3.324 0.099
O 0.554 -0.072 -0.224
F 3.058 -1.684 1.164
H 1.507 -3.220 -0.266
C 0.365 -1.440 0.079
C -1.703 0.424 0.564
H 0.552 2.266 -1.164
C 1.531 -2.173 -0.565
H 1.117 -1.550 1.849
H -1.293 3.919 -1.044
C -0.376 2.028 -0.665
F 3.856 -2.333 -0.766
H 3.005 -0.558 -0.473
C 2.871 -1.599 -0.193
O 0.252 -1.674 1.447
H -0.577 -1.777 -0.355
H 1.438 -2.115 -1.649
H -3.654 1.088 1.130
C -2.605 2.611 0.046
C -1.413 2.944 -0.594
C -2.739 1.354 0.619
H -1.808 -0.532 1.052

Harmonic vibrations (cm^-1): 41, 59, 73, 80, 174, 191, 244, 309, 321, 398, 419, 441, 459, 515, 534, 573, 603, 633, 703, 706, 766, 838, 841, 869, 909, 953, 980, 998, 999, 1019, 1049, 1100, 1104, 1118, 1148, 1151, 1171, 1198, 1255, 1264, 1309, 1328, 1360, 1365, 1392, 1410, 1449, 1466, 1481, 1494, 1534, 1639, 1651, 3072, 3082, 3132, 3148, 3185, 3192, 3204, 3212, 3228, 3809
Zero-point energy: 475 kJ/mol
Entropy at 298.15 K (vibrations below 60 cm^-1 counted as 60): 450.9 J/(mol K)
Rotational constants (GHz): 2.106, 0.366, 0.335